## Acidities, calculated (gas phase, 298.15 K, from a machine-learned potential, ±2 kJ/mol)

### CC(=O)NC1CCC(S)C1

ion formed              atom  deprotonation enthalpy (kJ/mol)
CC(=O)NC1CCC([S-])C1    S     1422
CC(=O)[N-]C1CCC(S)C1    N     1486
[CH2-]C(=O)NC1CCC(S)C1  C     1563

### CCC1CC(C(=O)OC)CO1

ion formed             atom  deprotonation enthalpy (kJ/mol)
CCC1C[C-](C(=O)OC)CO1  C     1537

### CC1CCC1OCCOC1(C(=O)O)CCCN1C

ion formed                      atom  deprotonation enthalpy (kJ/mol)
CC1CCC1OCCOC1(C(=O)[O-])CCCN1C  O     1417

### N#CC1=NNCC1

ion formed      atom  deprotonation enthalpy (kJ/mol)
N#CC1=N[N-]CC1  N     1458

### CN(C)c1cc([N+](=O)[O-])[nH]n1

ion formed                     atom  deprotonation enthalpy (kJ/mol)
CN(C)c1cc([N+](=O)[O-])[n-]n1  N     1396

### C#Cc1oc(OC)cc1C(=O)O

ion formed               atom  deprotonation enthalpy (kJ/mol)
C#Cc1oc(OC)cc1C(=O)[O-]  O     1419
[C-]#Cc1oc(OC)cc1C(=O)O  C     1465

### CN=NCC#N

ion formed    atom  deprotonation enthalpy (kJ/mol)
CN=N[CH-]C#N  C     1436

### NC(=O)C[SiH2]c1ccc(Cl)cc1

ion formed                     atom  deprotonation enthalpy (kJ/mol)
NC(=O)[CH-][SiH2]c1ccc(Cl)cc1  C     1476

### CSC1CC(OC(C)=O)C(=O)O1

ion formed                 atom  deprotonation enthalpy (kJ/mol)
CSC1C[C-](OC(C)=O)C(=O)O1  C     1493
[CH2-]C(=O)OC1CC(SC)OC1=O  C     1501

### OCc1ccncc1-c1ccccc1

ion formed              atom  deprotonation enthalpy (kJ/mol)
[O-]Cc1ccncc1-c1ccccc1  O     1516